**Proton affinities, calculated (isolated molecules, 298.15 K, machine-learned potential, ±0.5 kcal/mol)**

**C=CC[SiH2]OCSC**

| ion formed | atom | proton affinity (kcal/mol) |
| --- | --- | --- |
| C=CC[SiH2]OC[SH+]C | S | 201.6 |
| C=CC[SiH2][OH+]CSC | O | 196.9 |

**C=C(C)CC(=S)OCCN**

| ion formed | atom | proton affinity (kcal/mol) |
| --- | --- | --- |
| C=C(C)CC(=S)OCC[NH3+] | N | 222.5 |
| C=C(C)CC(=[SH+])OCCN | S | 208.6 |